Deprotonation enthalpies (computed, gas phase, 298.15 K, from a machine-learned potential, ±0.6 kcal/mol)

CN(C)CC(=O)Nc1cccc(N(C)C)c1:

ion formed	atom	deprotonation enthalpy (kcal/mol)
CN(C)CC(=O)[N-]c1cccc(N(C)C)c1	N	351.7
CN(C)[CH-]C(=O)Nc1cccc(N(C)C)c1	C	367.8

CN(C)CC(=O)Nc1cccc(O)c1:

ion formed	atom	deprotonation enthalpy (kcal/mol)
CN(C)CC(=O)Nc1cccc([O-])c1	O	346.9
CN(C)CC(=O)[N-]c1cccc(O)c1	N	348.5
CN(C)[CH-]C(=O)Nc1cccc(O)c1	C	364.6

CN(C)CC(=O)Nc1cccc(S(C)(=O)=O)c1:

ion formed	atom	deprotonation enthalpy (kcal/mol)
CN(C)CC(=O)[N-]c1cccc(S(C)(=O)=O)c1	N	340.9
CN(C)[CH-]C(=O)Nc1cccc(S(C)(=O)=O)c1	C	358.5
[CH2-]S(=O)(=O)c1cccc(NC(=O)CN(C)C)c1	C	365.6

CN(C)CC(=O)Nc1cccc([N+](=O)[O-])c1:

ion formed	atom	deprotonation enthalpy (kcal/mol)
CN(C)CC(=O)[N-]c1cccc([N+](=O)[O-])c1	N	340.4
CN(C)[CH-]C(=O)Nc1cccc([N+](=O)[O-])c1	C	357.7